Computed tautomeric equilibria (gas phase, 298.15 K, ±0.9 to 3 kJ/mol):

tautomer A                        tautomer B                        ΔH (A to B) (kJ/mol)  ΔG (A to B) (kJ/mol)
CC(=O)Nc1cc(CN)[nH]n1             CC(O)=NC1=NN=C(CN)C1              86                    88
CC(=O)Nc1cc(CN)[nH]n1             C=C(O)N=c1cc(CN)[nH][nH]1         178                   183
CC(=O)Nc1cc(CN)[nH]n1             C=C(O)N=C1CC(CN)=NN1              155                   157
CC(=O)Nc1cc(CN)[nH]n1             CC(O)=Nc1cc(CN)n[nH]1             52                    55
OC1=CC1                           O=C1CC1                           -95                   -92
O=C(C=CO)CC(F)(F)F                O=CC=C(O)CC(F)(F)F                3                     3
O=C(C=CO)CC(F)(F)F                O=CCC(O)=CC(F)(F)F                54                    50
O=C(C=CO)CC(F)(F)F                OC=CC(O)=CC(F)(F)F                69                    67
O=C(C=CO)CC(F)(F)F                O=CCC(=O)CC(F)(F)F                17                    13
Nc1nnn(CCO)n1                     N=c1nnn(CCO)[nH]1                 136                   137
CC(=O)CNS(=O)(=O)c1cccc(C(C)C)c1  C=C(O)CNS(=O)(=O)c1cccc(C(C)C)c1  49                    52
CC(=O)CNS(=O)(=O)c1cccc(C(C)C)c1  CC(O)=CNS(=O)(=O)c1cccc(C(C)C)c1  29                    32
CSCNC(=O)NC[N+](=O)[O-]           CSCNC(O)=NC=[N+]([O-])O           75                    77
CSCNC(=O)NC[N+](=O)[O-]           CSCNC(O)=NC[N+](=O)[O-]           62                    65
CSCNC(=O)NC[N+](=O)[O-]           CSCN=C(O)NC=[N+]([O-])O           105                   104
CSCNC(=O)NC[N+](=O)[O-]           CSCNC(=O)NC=[N+]([O-])O           46                    44